Reaction thermochemistry (calculated, isolated molecules, 298.15 K, machine-learned potential, ±3 kJ/mol):

{"reaction": "C#Cc1ccc(S(C)(=O)=O)nn1 + O[N+](=O)[O-] (nitric acid) -> C#Cc1nnc(S(C)(=O)=O)cc1[N+](=O)[O-] + O (water)", "type": "nitration of the aromatic ring with nitric acid", "delta_h_kj_per_mol": -82, "delta_g_kj_per_mol": -76, "log10_k": 13.4}
{"reaction": "C#Cc1ccc(S)nn1 + ClCl (chlorine) -> C#Cc1nnc(S)cc1Cl + Cl (hydrogen chloride)", "type": "chlorination of the aromatic ring", "delta_h_kj_per_mol": -114, "delta_g_kj_per_mol": -112, "log10_k": 19.6}
{"reaction": "C#Cc1ccc(SC)nn1 + ClCl (chlorine) -> C#Cc1nnc(SC)cc1Cl + Cl (hydrogen chloride)", "type": "chlorination of the aromatic ring", "delta_h_kj_per_mol": -115, "delta_g_kj_per_mol": -113, "log10_k": 19.7}